Conformers (calculated, isolated molecules, atoms numbered as in the SMILES, hydrogens last, machine-learned potential, ±0.004 eV)

COC(=O)c1cnnc(C=O)n1:

conformer: shape | ΔE (eV)
1: C1-O2-C3-O4 0°; O2-C3-C5-C6 -179°; N8-C9-C10-O11 180° | 0.000
2: C1-O2-C3-O4 0°; O2-C3-C5-C6 -1°; N8-C9-C10-O11 180° | 0.064
3: C1-O2-C3-O4 0°; O2-C3-C5-C6 -4°; N8-C9-C10-O11 2° | 0.085
4: C1-O2-C3-O4 170°; O2-C3-C5-C6 150°; N8-C9-C10-O11 -175° | 0.315

C#CCc1ccnc(CO)n1:

1: C2-C3-C4-C5 0°; N7-C8-C9-O10 -2°; C8-C9-O10-H19 2°; hydrogen bond O10-H···N7 2.02 Å | 0.000
2: C2-C3-C4-C5 -1°; N7-C8-C9-O10 178°; C8-C9-O10-H19 3°; hydrogen bond O10-H···N11 2.02 Å | 0.004
3: C2-C3-C4-C5 2°; N7-C8-C9-O10 94°; C8-C9-O10-H19 180° | 0.226